Calculated geometry (isolated molecules, Å, at the energy minimum)

13
C5H6O2
C -0.9979 -0.7816 1.1927
C -0.8602 0.5731 0.7208
H 1.7704 1.7042 -0.9160
H -1.4066 1.4351 1.0608
H 0.5514 1.3971 -2.1529
O 0.5717 -0.7109 -0.4046
H -1.6550 -1.1652 1.9498
C 0.0923 0.5760 -0.2379
C 0.6992 1.6177 -1.0962
C -0.1054 -1.4893 0.4686
H 0.2367 2.5765 -0.8766
O 0.2079 -2.7939 0.4734
H 0.8953 -2.9388 -0.1818
SMILES: Cc1ccc(O)o1

9
C4H2BrClO
Br -0.2315 -1.7413 2.4643
H -0.7145 1.1140 -1.7071
C -0.3217 0.5713 -0.8676
O 1.1460 -0.2918 0.5943
C -1.0432 -0.1885 0.1124
H -2.1036 -0.3469 0.1777
Cl 2.3932 1.0935 -1.2108
C -0.1064 -0.6779 0.9572
C 0.9818 0.4676 -0.5206
SMILES: Clc1ccc(Br)o1

9
C4H2Cl2O
Cl -1.7783 2.1811 -0.6365
O -1.0136 0.1896 0.8414
C -0.0457 -0.7613 0.9190
C 0.3798 0.4397 -0.8997
C 0.8318 -0.6663 -0.1058
C -0.7272 0.9057 -0.2778
H 0.8143 0.8308 -1.8009
Cl -0.1455 -1.8214 2.2330
H 1.6844 -1.2979 -0.2727
SMILES: Clc1ccc(Cl)o1

16
C7H7FO
C 1.0103 -1.4607 -1.8265
C 1.4496 0.1319 -0.3802
O -0.0295 -1.4285 -0.9855
H -0.1055 1.9125 1.2538
C -0.8063 1.1701 1.6029
C 1.9582 -0.5474 -1.5434
C -0.7574 -0.1829 0.9544
H 2.8778 -0.3860 -2.0727
C 0.2523 -0.4257 -0.0769
C -1.9018 0.7582 0.6652
H -1.0230 1.2066 2.6587
F 0.9239 -2.3718 -2.7676
H -2.8653 0.5109 1.0823
H -0.9894 -1.0308 1.5842
H 1.9273 0.9277 0.1627
H -1.9213 1.2160 -0.3115
SMILES: Fc1ccc(C2CC2)o1

14
C6H5NO2
H -0.1085 -2.3335 -0.5210
C 1.2934 -1.0919 0.7217
C 1.2941 0.2572 0.8902
H -1.2042 0.9826 -2.0256
O 0.2938 0.8355 0.1689
O -2.6123 0.7001 -0.5270
C -1.5212 0.2303 -1.2991
N 2.8185 1.7930 2.2865
H 1.9790 -1.7841 1.1762
H -1.8792 -0.6400 -1.8422
C 0.2096 -1.3715 -0.1616
C -0.3606 -0.1763 -0.4660
H -2.3291 1.4865 -0.0555
C 2.1266 1.1120 1.6546
SMILES: N#Cc1ccc(CO)o1

11
C5H3NOS
O -0.3728 0.1827 0.9486
H 0.4396 -1.5902 -1.6844
C 0.1951 0.5926 -1.1782
S -0.4688 2.8043 0.4483
C 0.2039 -0.8164 -0.9763
C -0.1362 -1.0051 0.3276
C -0.2671 -2.1849 1.1025
C -0.1564 1.1504 0.0135
H 0.5024 2.9006 1.3661
N -0.3667 -3.1660 1.7103
H 0.4271 1.1320 -2.0780
SMILES: N#Cc1ccc(S)o1